Relaxed molecules: computed positions (Å); atoms in the order of the SMILES, hydrogens last

# CC(=O)CN(C)C(=O)CC(C)(C)C

Double bonds: C2=O3, C7=O8

Angles: C1–C2–O3 123°, C1–C2–C4 116°, O3–C2–C4 121°, C2–C4–N5 112°, C4–N5–C6 117°, C4–N5–C7 114°, C6–N5–C7 126°, N5–C7–O8 119°, N5–C7–C9 120°, O8–C7–C9 120°, C7–C9–C10 114°, C9–C10–C11 111°, C9–C10–C12 111°, C9–C10–C13 107°, C11–C10–C12 109°, C11–C10–C13 109°, C12–C10–C13 109°

| atom | x (Å) | y (Å) | z (Å) |
| --- | --- | --- | --- |
| C1 | -3.539 | -0.892 | 1.985 |
| C2 | -2.189 | -1.127 | 1.375 |
| O3 | -1.157 | -1.056 | 2.002 |
| C4 | -2.182 | -1.480 | -0.109 |
| N5 | -0.926 | -1.158 | -0.742 |
| C6 | 0.063 | -2.216 | -0.796 |
| C7 | -0.684 | 0.183 | -0.856 |
| O8 | -1.553 | 0.982 | -0.524 |
| C9 | 0.629 | 0.672 | -1.423 |
| C10 | 1.623 | 1.194 | -0.363 |
| C11 | 2.008 | 0.089 | 0.619 |
| C12 | 1.026 | 2.369 | 0.407 |
| C13 | 2.870 | 1.666 | -1.108 |
| H14 | -3.459 | -0.839 | 3.066 |
| H15 | -3.924 | 0.051 | 1.595 |
| H16 | -4.238 | -1.676 | 1.694 |
| H17 | -2.362 | -2.553 | -0.204 |
| H18 | -2.995 | -0.950 | -0.604 |
| H19 | 0.368 | -2.514 | 0.208 |
| H20 | 0.941 | -1.894 | -1.342 |
| H21 | -0.362 | -3.078 | -1.310 |
| H22 | 1.120 | -0.087 | -2.032 |
| H23 | 0.365 | 1.501 | -2.081 |
| H24 | 2.715 | 0.480 | 1.352 |
| H25 | 2.492 | -0.744 | 0.106 |
| H26 | 1.139 | -0.289 | 1.159 |
| H27 | 1.770 | 2.765 | 1.099 |
| H28 | 0.149 | 2.069 | 0.977 |
| H29 | 0.727 | 3.170 | -0.270 |
| H30 | 2.627 | 2.460 | -1.815 |
| H31 | 3.332 | 0.846 | -1.662 |
| H32 | 3.607 | 2.054 | -0.404 |

# CC(C)c1ncccn1

Aromatic bonds: C4:N5, C4:N9, N5:C6, C6:C7, C7:C8, C8:N9

Angles: C1–C2–C3 111°, C1–C2–C4 110°, C3–C2–C4 110°, C2–C4–N5 117°, C2–C4–N9 117°, N5–C4–N9 126°, C4–N5–C6 117°, N5–C6–C7 122°, C6–C7–C8 116°, C7–C8–N9 123°, C4–N9–C8 116°

| atom | x (Å) | y (Å) | z (Å) |
| --- | --- | --- | --- |
| C1 | 1.837 | -0.551 | 1.178 |
| C2 | 0.594 | -1.089 | 0.475 |
| C3 | 0.976 | -1.871 | -0.780 |
| C4 | -0.339 | 0.039 | 0.122 |
| N5 | 0.132 | 0.973 | -0.714 |
| C6 | -0.695 | 1.968 | -1.024 |
| C7 | -1.983 | 2.052 | -0.514 |
| C8 | -2.369 | 1.035 | 0.343 |
| N9 | -1.560 | 0.024 | 0.668 |
| H10 | 2.376 | 0.126 | 0.515 |
| H11 | 1.575 | -0.007 | 2.085 |
| H12 | 2.500 | -1.371 | 1.450 |
| H13 | 0.045 | -1.738 | 1.155 |
| H14 | 1.499 | -1.220 | -1.479 |
| H15 | 1.631 | -2.702 | -0.521 |
| H16 | 0.095 | -2.273 | -1.279 |
| H17 | -0.310 | 2.721 | -1.701 |
| H18 | -2.645 | 2.864 | -0.769 |
| H19 | -3.357 | 1.020 | 0.787 |